Reaction energies, calculated (isolated molecules, 298.15 K, from a machine-learned potential, ±0.03 eV)

| reaction | heat of reaction (eV) | Gibbs energy of reaction (eV) | log10 K |
| --- | --- | --- | --- |
| C#CC1CCC(SC)C1(O)OC -> C#CC1CCC(SC)C1=O + CO (methanol) | 0.380 | -0.219 | 3.7 |
| C#CC1CCC(SC)C1=NC + O (water) -> C#CC1CCC(SC)C1=O + CN (methylamine) | 0.096 | 0.044 | -0.7 |
| C#CC1C(=O)C(SC)CC1Cl + Cl (hydrogen chloride) -> C#CC1CCC(SC)C1=O + ClCl (chlorine) | 1.275 | 1.252 | -21.2 |
| C#CC1CCC(SC)C1(O)O -> C#CC1CCC(SC)C1=O + O (water) | 0.329 | -0.170 | 2.9 |
| C#CC1CCC(S(C)=O)C1=O + O (water) -> C#CC1CCC(SC)C1=O + OO (hydrogen peroxide) | 2.234 | 2.164 | -36.6 |
| C#CC1CCC(SC)C1=NO + O (water) -> C#CC1CCC(SC)C1=O + NO (hydroxylamine) | 0.433 | 0.366 | -6.2 |
| C#C (acetylene) + CSC1CCC(C)C1=O -> C#CC1CCC(SC)C1=O + C (methane) | -0.172 | -0.171 | 2.9 |
| C=CC1CCC(SC)C1=O -> C#CC1CCC(SC)C1=O + [H][H] (hydrogen) | 1.825 | 1.435 | -24.3 |